## Vibrations of C=CC=C=CCCN, C7H11N (computed, isolated molecules, harmonic)

Vibrational wavenumbers, cm⁻¹: 35, 75, 132, 140, 187, 207, 255, 318, 385, 481, 516, 577, 653, 793, 804, 872, 903, 909, 916, 932, 1010, 1020, 1067, 1102, 1126, 1160, 1187, 1258, 1296, 1317, 1323, 1362, 1416, 1422, 1480, 1485, 1518, 1661, 1669, 2007, 2991, 3020, 3078, 3097, 3142, 3149, 3159, 3171, 3245, 3505, 3593
Zero-point energy: 103.1 kcal/mol
Entropy at 298.15 K (vibrations below 60 cm^-1 counted as 60): 400.1 J/(mol K)
Rotational constants (GHz): 6.517, 0.671, 0.652